Bond strengths, computed (gas phase, 298.15 K, ±0.4 kcal/mol):

C=CCCCSC

| bond | radicals formed | bond dissociation enthalpy (kcal/mol) |
| --- | --- | --- |
| C-C | [CH]=C (vinyl radical) + [CH2]CCSC | 100.3 |
| C-C | [CH2]C=C (allyl radical) + [CH2]CSC | 73.7 |
| C-C | [CH2]CC=C + [CH2]SC | 81.8 |
| C-S | [CH2]CCC=C + C[S] | 72.9 |
| C-S | C=CCCC[S] + [CH3] (methyl radical) | 72.7 |
| C-H | [CH]=CCCCSC + [H] (hydrogen atom) | 111.2 |
| C-H | C=[C]CCCSC + [H] (hydrogen atom) | 107.6 |
| C-H | C=C[CH]CCSC + [H] (hydrogen atom) | 85.7 |
| C-H | C=CC[CH]CSC + [H] (hydrogen atom) | 97.5 |
| C-H | C=CCC[CH]SC + [H] (hydrogen atom) | 92.7 |
| C-H | [CH2]SCCCC=C + [H] (hydrogen atom) | 93.5 |

CCCCP(C)(C)=O

| bond | radicals formed | bond dissociation enthalpy (kcal/mol) |
| --- | --- | --- |
| C-C | [CH3] (methyl radical) + [CH2]CCP(C)(C)=O | 89.7 |
| C-C | [CH2]C (ethyl radical) + [CH2]CP(C)(C)=O | 87.8 |
| C-C | [CH2]CC + [CH2]P(C)(C)=O | 89.3 |
| C-P | [CH2]CCC + C[P](C)=O | 84.9 |
| C-P | CCCC[P](C)=O + [CH3] (methyl radical) | 86.2 |
| C-H | [CH2]CCCP(C)(C)=O + [H] (hydrogen atom) | 101.6 |
| C-H | C[CH]CCP(C)(C)=O + [H] (hydrogen atom) | 98.8 |
| C-H | CC[CH]CP(C)(C)=O + [H] (hydrogen atom) | 97.3 |
| C-H | CCC[CH]P(C)(C)=O + [H] (hydrogen atom) | 98.4 |
| C-H | [CH2]P(C)(=O)CCCC + [H] (hydrogen atom) | 103.0 |

O=[N+]([O-])C=CF

| bond | radicals formed | bond dissociation enthalpy (kcal/mol) |
| --- | --- | --- |
| C-F | [CH]=C[N+](=O)[O-] + [F] (fluorine atom) | 123.0 |
| C-H | O=[N+]([O-])[C]=CF + [H] (hydrogen atom) | 119.3 |
| C-H | O=[N+]([O-])C=[C]F + [H] (hydrogen atom) | 115.4 |
| C-N | O=[N+][O-] + [CH]=CF | 70.9 |

C#CCSCF

| bond | radicals formed | bond dissociation enthalpy (kcal/mol) |
| --- | --- | --- |
| C-C | [C]#C + [CH2]SCF | 118.0 |
| C-S | C#C[CH2] + FC[S] | 61.9 |
| C-S | C#CC[S] + [CH2]F | 76.9 |
| C-F | C#CCS[CH2] + [F] (fluorine atom) | 105.6 |
| C-H | [C]#CCSCF + [H] (hydrogen atom) | 133.5 |
| C-H | C#C[CH]SCF + [H] (hydrogen atom) | 84.9 |
| C-H | C#CCS[CH]F + [H] (hydrogen atom) | 97.1 |

COC(C)=NCCCl

| bond | radicals formed | bond dissociation enthalpy (kcal/mol) |
| --- | --- | --- |
| C-O | [CH3] (methyl radical) + CC([O])=NCCCl | 73.2 |
| C-O | C[O] (methoxy radical) + C[C]=NCCCl | 97.0 |
| C-C | CO[C]=NCCCl + [CH3] (methyl radical) | 95.8 |
| C-N | COC(C)=[N] + [CH2]CCl | 80.5 |
| C-C | [CH2]N=C(C)OC + [CH2]Cl | 78.6 |
| C-Cl | [CH2]CN=C(C)OC + [Cl] (chlorine atom) | 86.3 |
| C-H | [CH2]OC(C)=NCCCl + [H] (hydrogen atom) | 99.2 |
| C-H | [CH2]C(=NCCCl)OC + [H] (hydrogen atom) | 95.9 |
| C-H | COC(C)=N[CH]CCl + [H] (hydrogen atom) | 87.5 |
| C-H | COC(C)=NC[CH]Cl + [H] (hydrogen atom) | 99.1 |

N#Cc1nnnn1C=O

| bond | radicals formed | bond dissociation enthalpy (kcal/mol) |
| --- | --- | --- |
| C-C | [C]#N + O=Cn1[c]nnn1 | 131.9 |
| C-N | N#CC1=NN=N[N]1 + [CH]=O (formyl radical) | 92.5 |
| C-H | N#Cc1nnnn1[C]=O + [H] (hydrogen atom) | 99.2 |